**Acidities of C=CC(CC(C=C)C1CC1)c1ccc(N)cc1 (computed, gas phase, 298.15 K, ±0.03 eV)**

ion formed: atom | deprotonation enthalpy (eV)
C=CC(CC(C=C)C1CC1)c1ccc([NH-])cc1: N | 15.795